**Electron affinities of radicals, calculated (isolated molecules, 298.15 K, ±0.02 eV)**

radical: anion | electron affinity (eV)
CC([CH]C(=O)O)CC(N)=O: CC([CH-]C(=O)O)CC(N)=O | 2.370
CC([CH]C(N)=O)CC(=O)O: CC([CH-]C(N)=O)CC(=O)O | 2.399
CC(CC([NH])=O)CC(=O)O: CC(CC([NH-])=O)CC(=O)O | 3.540
CC(CC(N)=O)CC([O])=O: CC(CC(N)=O)CC(=O)[O-] | 4.028